Isomers (computed, gas phase, 298.15 K):

C10H20NO3P (±0.03 eV)

isomer: ΔH relative to the lowest isomer listed (eV)
COC(=O)[C@@]1(N)CC[C@@H](OC)[C@@H]1P(C)C: 0.000
COC(=O)CO[C@@]1(P(C)C)CCCNC1: 0.423
COCC(=O)[C@@H]1C[C@@H](O)[C@@H](N)[C@@H]1P(C)C: 0.590

C4H5BrO (±0.007 eV)

O=C/C=C/CBr: 0.000
O=C/C=C\CBr: 0.119

C12H9F2N3 (±0.03 eV)

FC(F)c1cnnc(/N=C/c2ccccc2)c1: 0.932
FC(F)c1ccnc(/N=C/c2ccccn2)c1: 0.000
FC(F)c1cc(/C=N/c2ccccc2)ncn1: 0.053
FC(F)c1cccc(/N=N/c2ccccc2)n1: 0.815

C14H24N2O4S2 (±0.014 eV)

O=S(=O)(N[C@@]12CCCO[C@@H]1CC[C@@H]1[C@H](S)N[C@H]12)[C@@H]1CC[C@H]1O: 0.457
O=S(=O)(N[C@@]12CCCO[C@H]1CC[C@@H]1[C@H]2N[C@@H]1S)[C@@H]1CC[C@@H]1O: 0.173
O=S(=O)(N[C@@]12CCCO[C@@H]1CC[C@H]1[C@H](S)N[C@H]12)[C@H]1CC[C@@H]1O: 0.000
O=S(=O)(N[C@@]12CCCO[C@@H]1CC[C@@H]1[C@H](S)N[C@H]12)[C@@H]1CC[C@@H]1O: 0.495